Computed deprotonation enthalpies (gas phase, 298.15 K, ±0.6 kcal/mol):

CC(=O)c1cccc2cc(N)[nH]c12:

ion formed: atom, deprotonation enthalpy (kcal/mol)
CC(=O)c1cccc2cc(N)[n-]c12: N, 343.6
CC(=O)c1cccc2cc([NH-])[nH]c12: N, 351.3
[CH2-]C(=O)c1cccc2cc(N)[nH]c12: C, 358.9

CC(=O)c1cccc2cc(S(C)(=O)=O)[nH]c12:

CC(=O)c1cccc2cc(S(C)(=O)=O)[n-]c12: N, 330.5
[CH2-]S(=O)(=O)c1cc2cccc(C(C)=O)c2[nH]1: C, 357.7

CC(=O)c1cccc2cc([N+](=O)[O-])[nH]c12:

CC(=O)c1cccc2cc([N+](=O)[O-])[n-]c12: N, 329.6

CC(C)(C)c1cc2cccc(C(=O)O)c2[nH]1:

CC(C)(C)c1cc2cccc(C(=O)O)c2[n-]1: N, 333.1
CC(C)(C)c1cc2cccc(C(=O)[O-])c2[nH]1: O, 335.5

CC(C)(C)c1cc2cccc(C(F)(F)F)c2[nH]1:

CC(C)(C)c1cc2cccc(C(F)(F)F)c2[n-]1: N, 340.6

CC(C)(C)c1cc2cccc(C=O)c2[nH]1:

CC(C)(C)c1cc2cccc(C=O)c2[n-]1: N, 343.9

CC(C)(C)c1cc2cccc(CO)c2[nH]1:

CC(C)(C)c1cc2cccc(CO)c2[n-]1: N, 341.0

CC(C)(C)c1cc2cccc(Cl)c2[nH]1:

CC(C)(C)c1cc2cccc(Cl)c2[n-]1: N, 343.9

CC(C)(C)c1cc2cccc(N)c2[nH]1:

CC(C)(C)c1cc2cccc(N)c2[n-]1: N, 345.1
CC(C)(C)c1cc2cccc([NH-])c2[nH]1: N, 361.7

CC(C)(C)c1cc2cccc(O)c2[nH]1:

CC(C)(C)c1cc2cccc(O)c2[n-]1: N, 341.5
CC(C)(C)c1cc2cccc([O-])c2[nH]1: O, 346.0

CC(C)(C)c1cc2cccc(S(C)(=O)=O)c2[nH]1:

CC(C)(C)c1cc2cccc(S(C)(=O)=O)c2[n-]1: N, 338.4
[CH2-]S(=O)(=O)c1cccc2cc(C(C)(C)C)[nH]c12: C, 360.9

CC(C)(C)c1cc2cccc(S)c2[nH]1:

CC(C)(C)c1cc2cccc([S-])c2[nH]1: S, 334.9
CC(C)(C)c1cc2cccc(S)c2[n-]1: N, 341.5